Reaction enthalpies from bond strengths, calculated (isolated molecules, 298.15 K, bond dissociation enthalpies in kcal/mol, ±0.5 kcal/mol)

CC(=O)OCC(=O)NC[N+](=O)[O-] + hydrogen chloride (Cl) -> CC(=O)OC(Cl)C(=O)NC[N+](=O)[O-] + hydrogen ([H][H]); broken C-H in CC(=O)OCC(=O)NC[N+](=O)[O-] 92.0, Cl-H in hydrogen chloride (Cl) 103.0; formed C-Cl in CC(=O)OC(Cl)C(=O)NC[N+](=O)[O-] 72.8, H-H in hydrogen ([H][H]) 104.1; ΔH 195.0 - 176.9 = 18.1 kcal/mol

Oc1cncnc1 + chloromethane (CCl) -> methane (C) + Oc1cncnc1Cl; broken H-C in Oc1cncnc1 105.4, C-Cl in chloromethane (CCl) 83.6; formed H-C in methane (C) 104.7, C-Cl in Oc1cncnc1Cl 92.8; ΔH 189.0 - 197.5 = -8.5 kcal/mol

NCCC=CCC1CC1 + methane (C) -> methylcyclopropane (CC1CC1) + CC=CCCN; broken C-C in NCCC=CCC1CC1 84.0, C-H in methane (C) 104.7; formed C-C in methylcyclopropane (CC1CC1) 98.5, C-H in CC=CCCN 87.3; ΔH 188.7 - 185.8 = 2.9 kcal/mol

C=CCC=CCOC(C)=O + water (O) -> methanol (CO) + C=CCC=CCOC=O; broken C-C in C=CCC=CCOC(C)=O 94.5, O-H in water (O) 118.6; formed C-O in methanol (CO) 91.8, C-H in C=CCC=CCOC=O 98.7; ΔH 213.1 - 190.5 = 22.6 kcal/mol